**Computed conformers (isolated molecules, atoms numbered as in the SMILES, hydrogens last, ±0.4 kJ/mol)**

O=CN(Cc1ccncc1)CC(F)(F)F

| conformer | shape | energy above the lowest (kJ/mol) |
| --- | --- | --- |
| 1 | O1-C2-N3-C4 -3°; C2-N3-C4-C5 -104°; N3-C4-C5-C6 -114°; C2-N3-C11-C12 -104°; N3-C11-C12-F13 -61° | 0.0 |
| 2 | O1-C2-N3-C4 177°; C2-N3-C4-C5 -115°; N3-C4-C5-C6 50°; C2-N3-C11-C12 -105°; N3-C11-C12-F13 -63° | 0.6 |
| 3 | O1-C2-N3-C4 -5°; C2-N3-C4-C5 94°; N3-C4-C5-C6 136°; C2-N3-C11-C12 -102°; N3-C11-C12-F13 -66° | 6.4 |
| 4 | O1-C2-N3-C4 -178°; C2-N3-C4-C5 -91°; N3-C4-C5-C6 25°; C2-N3-C11-C12 109°; N3-C11-C12-F13 -55° | 7.8 |

O=CN(Cc1ccncc1)Cc1cccs1

| conformer | shape | energy above the lowest (kJ/mol) |
| --- | --- | --- |
| 1 | O1-C2-N3-C4 -1°; C2-N3-C4-C5 -106°; N3-C4-C5-C6 61°; C2-N3-C11-C12 -129°; N3-C11-C12-C13 -122° | 0.0 |
| 2 | O1-C2-N3-C4 2°; C2-N3-C4-C5 -93°; N3-C4-C5-C6 66°; C2-N3-C11-C12 122°; N3-C11-C12-C13 119° | 0.7 |
| 3 | O1-C2-N3-C4 -179°; C2-N3-C4-C5 -120°; N3-C4-C5-C6 -131°; C2-N3-C11-C12 -124°; N3-C11-C12-C13 -113° | 1.3 |
| 4 | O1-C2-N3-C4 -169°; C2-N3-C4-C5 -131°; N3-C4-C5-C6 -129°; C2-N3-C11-C12 -95°; N3-C11-C12-C13 77° | 2.7 |
| 5 | O1-C2-N3-C4 1°; C2-N3-C4-C5 102°; N3-C4-C5-C6 108°; C2-N3-C11-C12 124°; N3-C11-C12-C13 -54° | 3.1 |

CC#CCN(C)[N+](=O)[O-]

| conformer | shape | energy above the lowest (kJ/mol) |
| --- | --- | --- |
| 1 | C3-C4-N5-C6 -63°; C4-N5-N7-O8 27° | 0.0 |
| 2 | C3-C4-N5-C6 -63°; C4-N5-N7-O8 -156° | 0.0 |
| 3 | C3-C4-N5-C6 55°; C4-N5-N7-O8 23° | 5.1 |

CC(=O)CCN(C)[N+](=O)[O-]

| conformer | shape | energy above the lowest (kJ/mol) |
| --- | --- | --- |
| 1 | C1-C2-C4-C5 -166°; C2-C4-C5-N6 66°; C4-C5-N6-C7 -121°; C5-N6-N8-O9 -18° | 0.0 |
| 2 | C1-C2-C4-C5 172°; C2-C4-C5-N6 176°; C4-C5-N6-C7 -75°; C5-N6-N8-O9 -163° | 6.6 |
| 3 | C1-C2-C4-C5 -173°; C2-C4-C5-N6 -175°; C4-C5-N6-C7 132°; C5-N6-N8-O9 -161° | 7.8 |
| 4 | C1-C2-C4-C5 -91°; C2-C4-C5-N6 -54°; C4-C5-N6-C7 -62°; C5-N6-N8-O9 -166° | 8.1 |

CN(CC(F)(F)F)[N+](=O)[O-]

| conformer | shape | energy above the lowest (kJ/mol) |
| --- | --- | --- |
| 1 | C1-N2-C3-C4 64°; N2-C3-C4-F5 52°; C1-N2-N8-O9 -170° | 0.0 |
| 2 | C1-N2-C3-C4 96°; N2-C3-C4-F5 -178°; C1-N2-N8-O9 169° | 1.1 |

CN(CC1CC1)[N+](=O)[O-]

| conformer | shape | energy above the lowest (kJ/mol) |
| --- | --- | --- |
| 1 | C1-N2-C3-C4 -71°; N2-C3-C4-C5 85°; C1-N2-N7-O8 -18° | 0.0 |
| 2 | C1-N2-C3-C4 123°; N2-C3-C4-C5 -81°; C1-N2-N7-O8 -12° | 5.1 |
| 3 | C1-N2-C3-C4 55°; N2-C3-C4-C5 -93°; C1-N2-N7-O8 162° | 5.3 |
| 4 | C1-N2-C3-C4 -48°; N2-C3-C4-C5 -141°; C1-N2-N7-O8 20° | 6.1 |
| 5 | C1-N2-C3-C4 -105°; N2-C3-C4-C5 32°; C1-N2-N7-O8 -170° | 7.0 |